## Bonds broken and formed (calculated, gas phase, 298.15 K, bond dissociation enthalpies in kcal/mol, from a machine-learned potential, ±0.6 kcal/mol)

C=C(C=CB(O)O)c1ccco1 + N → Nc1ccco1 + C=CC=CB(O)O
Broken: C-C in C=C(C=CB(O)O)c1ccco1 111.4, N-H in N 107.2
Formed: C-N in Nc1ccco1 111.0, C-H in C=CC=CB(O)O 98.5
ΔH = 218.6 - 209.5 = 9.1 kcal/mol